**Bond dissociation enthalpies (computed, gas phase, 298.15 K, some bonds left out, ±0.5 kcal/mol)**

**CC(F)Oc1csnn1**

bond	radicals formed	bond dissociation enthalpy (kcal/mol)
C-O	C[CH]F + [O]c1csnn1	71.6
C-C	methyl radical, [CH3] + F[CH]Oc1csnn1	96.3
C-H	C[C](F)Oc1csnn1 + hydrogen atom, [H]	101.1
C-O	CC([O])F + [c]1csnn1	103.0
C-H	[CH2]C(F)Oc1csnn1 + hydrogen atom, [H]	104.7
C-F	C[CH]Oc1csnn1 + fluorine atom, [F]	117.7
C-H	CC(F)Oc1[c]snn1 + hydrogen atom, [H]	120.2

**CC(N)c1cnon1**

bond	radicals formed	bond dissociation enthalpy (kcal/mol)
C-C	methyl radical, [CH3] + N[CH]c1cnon1	74.8
C-H	C[C](N)c1cnon1 + hydrogen atom, [H]	81.8
N-H	CC([NH])c1cnon1 + hydrogen atom, [H]	101.5
C-H	[CH2]C(N)c1cnon1 + hydrogen atom, [H]	102.8
C-C	C[CH]N + [c]1cnon1	104.9
C-H	CC(N)c1[c]non1 + hydrogen atom, [H]	119.7